## Vibrations (calculated, gas phase, harmonic)

### Oc1nccc(-c2ccncc2)n1, C9H7N3O

Harmonic vibrations (cm^-1): 34, 90, 135, 192, 243, 310, 368, 384, 446, 498, 534, 558, 602, 633, 676, 699, 750, 756, 809, 829, 862, 893, 945, 985, 1005, 1006, 1009, 1011, 1089, 1097, 1116, 1134, 1221, 1242, 1251, 1266, 1318, 1359, 1379, 1440, 1478, 1498, 1537, 1592, 1627, 1642, 1650, 3176, 3180, 3186, 3205, 3222, 3235, 3800
Zero-point energy: 94.6 kcal/mol
Entropy at 298.15 K (vibrations below 60 cm^-1 counted as 60): 406.8 J/(mol K)
Rotational constants (GHz): 2.225, 0.472, 0.392

### Oc1nccc([SiH3])n1, C4H6N2OSi

Harmonic vibrations (cm^-1): 82, 145, 163, 189, 388, 426, 462, 539, 565, 602, 661, 710, 719, 817, 853, 925, 950, 958, 963, 1008, 1009, 1107, 1190, 1205, 1272, 1377, 1441, 1499, 1597, 1622, 2260, 2273, 2277, 3177, 3216, 3801
Zero-point energy: 60.7 kcal/mol
Entropy at 298.15 K (vibrations below 60 cm^-1 counted as 60): 363.5 J/(mol K)
Rotational constants (GHz): 3.467, 1.246, 0.927

### Sc1ccnc(-c2ccncc2)n1, C9H7N3S

Harmonic vibrations (cm^-1): 32, 89, 117, 167, 224, 258, 282, 330, 386, 406, 421, 489, 499, 652, 652, 676, 711, 753, 796, 838, 838, 868, 900, 916, 993, 1001, 1006, 1009, 1010, 1087, 1100, 1110, 1124, 1207, 1219, 1237, 1259, 1325, 1355, 1412, 1440, 1462, 1532, 1587, 1598, 1621, 1646, 2715, 3176, 3178, 3181, 3217, 3224, 3225
Zero-point energy: 90.9 kcal/mol
Entropy at 298.15 K (vibrations below 60 cm^-1 counted as 60): 423.5 J/(mol K)
Rotational constants (GHz): 1.723, 0.397, 0.322

### Sc1nccc(-c2cccs2)n1, C8H6N2S2

Harmonic vibrations (cm^-1): 38, 97, 102, 157, 248, 252, 318, 329, 414, 432, 467, 484, 573, 635, 667, 691, 724, 766, 789, 815, 836, 853, 877, 921, 930, 999, 1002, 1032, 1082, 1104, 1124, 1213, 1241, 1268, 1327, 1364, 1400, 1453, 1476, 1573, 1590, 1614, 2721, 3181, 3213, 3224, 3229, 3252
Zero-point energy: 77.3 kcal/mol
Entropy at 298.15 K (vibrations below 60 cm^-1 counted as 60): 420.1 J/(mol K)
Rotational constants (GHz): 1.628, 0.441, 0.347

### Sc1nccc(C2CCC2)n1, C8H10N2S

Harmonic vibrations (cm^-1): 39, 96, 111, 161, 199, 298, 313, 328, 366, 441, 444, 564, 655, 660, 724, 783, 809, 817, 847, 910, 927, 940, 952, 962, 1001, 1003, 1044, 1047, 1116, 1131, 1204, 1209, 1231, 1256, 1258, 1262, 1264, 1285, 1287, 1374, 1407, 1468, 1481, 1492, 1516, 1598, 1616, 2721, 3067, 3070, 3072, 3074, 3122, 3134, 3142, 3177, 3213
Zero-point energy: 105.3 kcal/mol
Entropy at 298.15 K (vibrations below 60 cm^-1 counted as 60): 412.3 J/(mol K)
Rotational constants (GHz): 1.717, 0.619, 0.489

### [SiH3]c1nccc(C2CCC2)n1, C8H12N2Si

Harmonic vibrations (cm^-1): 29, 40, 89, 108, 148, 165, 268, 292, 357, 401, 405, 558, 560, 652, 656, 704, 719, 788, 809, 822, 859, 911, 930, 941, 953, 955, 961, 962, 1002, 1007, 1041, 1048, 1109, 1129, 1189, 1209, 1230, 1251, 1258, 1260, 1261, 1285, 1286, 1373, 1408, 1456, 1481, 1492, 1516, 1593, 1613, 2262, 2266, 2278, 3067, 3069, 3070, 3073, 3122, 3133, 3142, 3171, 3201
Zero-point energy: 114.9 kcal/mol
Entropy at 298.15 K (vibrations below 60 cm^-1 counted as 60): 435.7 J/(mol K)
Rotational constants (GHz): 1.661, 0.603, 0.477